Isomers (calculated, isolated molecules, 298.15 K):

**C11H15FN2O5S (±0.9 kcal/mol)**

isomer,ΔH relative to the lowest isomer listed (kcal/mol)
CO[C@]1(S(=O)(=O)c2ccc(C(C)=O)o2)NCNC[C@H]1F,30.5
O=C(O)[C@H](CF)Oc1n[nH]c2c1[C@@H](OCCO)SCC2,0.0

**C17H23N5O (±0.3 kcal/mol)**

isomer,ΔH relative to the lowest isomer listed (kcal/mol)
NN[C@H](c1ccccc1)[C@@H]1Cc2ccnnc2[C@H](N)[C@H](CO)C1,2.9
NN[C@H](c1ccccc1)[C@H]1Cc2ccnnc2[C@H](N)[C@H](CO)C1,1.3
NN[C@H](c1ccccc1)[C@H]1Cc2ccnnc2[C@@H](N)[C@@H](CO)C1,1.0
NN[C@H](c1ccccc1)[C@H]1Cc2ccnnc2[C@@H](N)[C@H](CO)C1,0.0